# Calculated conformers (isolated molecules, atoms numbered as in the SMILES, hydrogens last, ±0.1 kcal/mol)

## CN(C)[C@H]1CO[C@@H](C(=O)N=[N+]=[N-])C1

conformer: shape, ΔE (kcal/mol)
- 1: C1-N2-C4-C5 58°; O6-C7-C8-O9 17°; C7-C8-N10-N11 -177°, 0.00
- 2: C1-N2-C4-C5 -69°; O6-C7-C8-O9 12°; C7-C8-N10-N11 -178°, 0.93
- 3: C1-N2-C4-C5 -49°; O6-C7-C8-O9 22°; C7-C8-N10-N11 -176°, 1.83
- 4: C1-N2-C4-C5 -60°; O6-C7-C8-O9 8°; C7-C8-N10-N11 -179°, 1.87
- 5: C1-N2-C4-C5 -71°; O6-C7-C8-O9 -138°; C7-C8-N10-N11 179°, 1.88

## C=C[C@H](CN)C[C@H](C=C)CO

- 1: C1-C2-C3-C4 10°; C2-C3-C4-N5 171°; C3-C4-N5-H18 167°; C2-C3-C6-C7 -109°; C3-C6-C7-C8 63°; hydrogen bond O11-H···N5 1.99 Å, 0.00
- 2: C1-C2-C3-C4 -118°; C2-C3-C4-N5 -179°; C3-C4-N5-H18 -61°; C2-C3-C6-C7 61°; C3-C6-C7-C8 -115°; hydrogen bond O11-H···N5 1.97 Å, 0.81
- 3: C1-C2-C3-C4 -122°; C2-C3-C4-N5 -63°; C3-C4-N5-H18 -74°; C2-C3-C6-C7 -66°; C3-C6-C7-C8 -65°, 1.29
- 4: C1-C2-C3-C4 -110°; C2-C3-C4-N5 -71°; C3-C4-N5-H18 58°; C2-C3-C6-C7 -171°; C3-C6-C7-C8 26°; hydrogen bond O11-H···N5 1.92 Å, 1.68
- 5: C1-C2-C3-C4 -113°; C2-C3-C4-N5 66°; C3-C4-N5-H18 -178°; C2-C3-C6-C7 -62°; C3-C6-C7-C8 -70°, 2.04